**Conformers, calculated (gas phase, atoms numbered as in the SMILES, hydrogens last, machine-learned potential, ±0.4 kJ/mol)**

COC[C@H](C=O)/C=C/CC(=O)O:

conformer	shape	ΔE (kJ/mol)
1	C1-O2-C3-C4 -179°; O2-C3-C4-C5 -174°; C3-C4-C5-O6 -5°; C3-C4-C7-C8 -132°; C7-C8-C9-C10 127°	0.00
2	C1-O2-C3-C4 -180°; O2-C3-C4-C5 -55°; C3-C4-C5-O6 -108°; C3-C4-C7-C8 -106°; C7-C8-C9-C10 -128°	1.05
3	C1-O2-C3-C4 171°; O2-C3-C4-C5 -73°; C3-C4-C5-O6 -19°; C3-C4-C7-C8 102°; C7-C8-C9-C10 -122°	2.82
4	C1-O2-C3-C4 179°; O2-C3-C4-C5 60°; C3-C4-C5-O6 89°; C3-C4-C7-C8 -124°; C7-C8-C9-C10 -117°	3.11
5	C1-O2-C3-C4 180°; O2-C3-C4-C5 -56°; C3-C4-C5-O6 -99°; C3-C4-C7-C8 -108°; C7-C8-C9-C10 -118°	3.36

COC[C@H](C=O)/C=C\CC(=O)O:

conformer	shape	ΔE (kJ/mol)
1	C1-O2-C3-C4 -173°; O2-C3-C4-C5 -168°; C3-C4-C5-O6 0°; C3-C4-C7-C8 -84°; C7-C8-C9-C10 110°	0.00
2	C1-O2-C3-C4 -177°; O2-C3-C4-C5 -57°; C3-C4-C5-O6 -112°; C3-C4-C7-C8 -80°; C7-C8-C9-C10 108°	0.47
3	C1-O2-C3-C4 179°; O2-C3-C4-C5 60°; C3-C4-C5-O6 124°; C3-C4-C7-C8 -160°; C7-C8-C9-C10 -140°	2.94
4	C1-O2-C3-C4 77°; O2-C3-C4-C5 -178°; C3-C4-C5-O6 -5°; C3-C4-C7-C8 -127°; C7-C8-C9-C10 -79°	6.28

C=C(CO/C=C/c1ccc(C#N)cc1)CC(=O)O:

conformer	shape	ΔE (kJ/mol)
1	C1-C2-C3-O4 -6°; C2-C3-O4-C5 -82°; C3-O4-C5-C6 5°; C5-C6-C7-C8 0°; C1-C2-C15-C16 109°	0.00
2	C1-C2-C3-O4 -127°; C2-C3-O4-C5 -179°; C3-O4-C5-C6 1°; C5-C6-C7-C8 20°; C1-C2-C15-C16 -117°	2.12
3	C1-C2-C3-O4 -132°; C2-C3-O4-C5 -98°; C3-O4-C5-C6 164°; C5-C6-C7-C8 -16°; C1-C2-C15-C16 -119°	5.87
4	C1-C2-C3-O4 -125°; C2-C3-O4-C5 68°; C3-O4-C5-C6 -177°; C5-C6-C7-C8 165°; C1-C2-C15-C16 -113°	5.91
5	C1-C2-C3-O4 -9°; C2-C3-O4-C5 -80°; C3-O4-C5-C6 6°; C5-C6-C7-C8 -159°; C1-C2-C15-C16 -114°	7.93

F[C@H]1CCN(C(F)(F)F)C1:

conformer	shape	ΔE (kJ/mol)
1	C4-N5-C6-F7 -175°	0.00
2	C4-N5-C6-F7 180°	2.06
3	C4-N5-C6-F7 178°	3.79
4	C4-N5-C6-F7 179°	11.81

CC(=O)NC(=O)c1c(N(C)C)nnn1[C@H](CS)NC(C)=O:

conformer	shape	ΔE (kJ/mol)
1	C1-C2-N4-C5 0°; C2-N4-C5-O6 -1°; N4-C5-C7-C8 -5°; C7-C8-N9-C10 -88°; N13-N14-C15-C16 -111°; hydrogen bond N18-H···O6 2.15 Å	0.00
2	C1-C2-N4-C5 1°; C2-N4-C5-O6 3°; N4-C5-C7-C8 4°; C7-C8-N9-C10 -145°; N13-N14-C15-C16 -110°; hydrogen bond N18-H···O6 2.11 Å	2.49
3	C1-C2-N4-C5 176°; C2-N4-C5-O6 -2°; N4-C5-C7-C8 0°; C7-C8-N9-C10 -100°; N13-N14-C15-C16 -109°; hydrogen bond N18-H···O6 2.03 Å	9.33
4	C1-C2-N4-C5 -180°; C2-N4-C5-O6 0°; N4-C5-C7-C8 18°; C7-C8-N9-C10 -154°; N13-N14-C15-C16 -89°; hydrogen bond N18-H···O6 1.81 Å	9.92
5	C1-C2-N4-C5 176°; C2-N4-C5-O6 0°; N4-C5-C7-C8 5°; C7-C8-N9-C10 -107°; N13-N14-C15-C16 96°	13.10

C/N=C(\Cc1ccc(F)cc1)Oc1ccccc1:

conformer	shape	ΔE (kJ/mol)
1	N2-C3-C4-C5 -91°; C3-C4-C5-C6 108°; N2-C3-O12-C13 8°; C3-O12-C13-C14 83°	0.00
2	N2-C3-C4-C5 87°; C3-C4-C5-C6 68°; N2-C3-O12-C13 -6°; C3-O12-C13-C14 104°	0.01
3	N2-C3-C4-C5 -90°; C3-C4-C5-C6 -69°; N2-C3-O12-C13 8°; C3-O12-C13-C14 -114°	0.51
4	N2-C3-C4-C5 -89°; C3-C4-C5-C6 -61°; N2-C3-O12-C13 7°; C3-O12-C13-C14 -113°	0.72
5	N2-C3-C4-C5 -98°; C3-C4-C5-C6 -144°; N2-C3-O12-C13 7°; C3-O12-C13-C14 88°	1.90